**Effects of one substituent (calculated, gas phase, 298.15 K, machine-learned potential, ±3 kJ/mol)**

Bond dissociation enthalpy

{"substituent": "2-oxopropyl", "molecule": "CC(=O)CC(Cl)CCN", "product": "CC(=O)C[CH]CCN + [Cl]", "bond_dissociation_enthalpy_kj_per_mol": 352}
{"substituent": "aminomethyl", "molecule": "NCCC(Cl)CN", "product": "NC[CH]CCN + [Cl]", "bond_dissociation_enthalpy_kj_per_mol": 365}
{"substituent": "benzyl", "molecule": "NCCC(Cl)Cc1ccccc1", "product": "NCC[CH]Cc1ccccc1 + [Cl]", "bond_dissociation_enthalpy_kj_per_mol": 361}
{"substituent": "H", "molecule": "NCCCCl", "product": "[CH2]CCN + [Cl]", "bond_dissociation_enthalpy_kj_per_mol": 358}
{"substituent": "chloro", "molecule": "NCCC(Cl)Cl", "product": "NCC[CH]Cl + [Cl]", "bond_dissociation_enthalpy_kj_per_mol": 336}
{"substituent": "difluoromethyl", "molecule": "NCCC(Cl)C(F)F", "product": "NCC[CH]C(F)F + [Cl]", "bond_dissociation_enthalpy_kj_per_mol": 353}

Imine formation with methylamine with CN

{"substituent": "4-chlorophenyl", "molecule": "O=C(O)C(=O)Cc1ccc(Cl)cc1", "product": "CN=C(Cc1ccc(Cl)cc1)C(=O)O + O", "reaction_enthalpy_kj_per_mol": -27}
{"substituent": "4-methoxyphenyl", "molecule": "COc1ccc(CC(=O)C(=O)O)cc1", "product": "CN=C(Cc1ccc(OC)cc1)C(=O)O + O", "reaction_enthalpy_kj_per_mol": -26}
{"substituent": "4-fluorophenyl", "molecule": "O=C(O)C(=O)Cc1ccc(F)cc1", "product": "CN=C(Cc1ccc(F)cc1)C(=O)O + O", "reaction_enthalpy_kj_per_mol": -27}
{"substituent": "chloro", "molecule": "O=C(O)C(=O)CCl", "product": "CN=C(CCl)C(=O)O + O", "reaction_enthalpy_kj_per_mol": -16}
{"substituent": "carboxymethyl", "molecule": "O=C(O)CCC(=O)C(=O)O", "product": "CN=C(CCC(=O)O)C(=O)O + O", "reaction_enthalpy_kj_per_mol": -25}
{"substituent": "amino", "molecule": "NCC(=O)C(=O)O", "product": "CN=C(CN)C(=O)O + O", "reaction_enthalpy_kj_per_mol": -21}
{"substituent": "methylsulfonyl", "molecule": "CS(=O)(=O)CC(=O)C(=O)O", "product": "CN=C(CS(C)(=O)=O)C(=O)O + O", "reaction_enthalpy_kj_per_mol": -42}
{"substituent": "tert-butyl", "molecule": "CC(C)(C)CC(=O)C(=O)O", "product": "CN=C(CC(C)(C)C)C(=O)O + O", "reaction_enthalpy_kj_per_mol": -26}
{"substituent": "4-nitrophenyl", "molecule": "O=C(O)C(=O)Cc1ccc([N+](=O)[O-])cc1", "product": "CN=C(Cc1ccc([N+](=O)[O-])cc1)C(=O)O + O", "reaction_enthalpy_kj_per_mol": -29}
{"substituent": "H", "molecule": "CC(=O)C(=O)O", "product": "CN=C(C)C(=O)O + O", "reaction_enthalpy_kj_per_mol": -25}
{"substituent": "methyl", "molecule": "CCC(=O)C(=O)O", "product": "CCC(=NC)C(=O)O + O", "reaction_enthalpy_kj_per_mol": -21}
{"substituent": "ethyl", "molecule": "CCCC(=O)C(=O)O", "product": "CCCC(=NC)C(=O)O + O", "reaction_enthalpy_kj_per_mol": -23}